Computed enthalpies of isomers (gas phase, 298.15 K)

C14H18N4OS (±0.013 eV):

| isomer | enthalpy above the lowest of these (eV) |
| --- | --- |
| C=C(/C=N/[C@]12CCCN[C@@H]1OCSC2)c1cccnn1 | 0.000 |
| C=C(/C=N/[C@]12CCCN[C@H]1OCSC2)c1cccnn1 | 0.170 |
| C=C(/C=N\[C@]12CCCN[C@H]1OCSC2)c1cccnn1 | 0.367 |
| C=C(/C=N\[C@]12CCCN[C@@H]1OCSC2)c1cccnn1 | 0.404 |

C4H6N2O3 (±0.008 eV):

| isomer | enthalpy above the lowest of these (eV) |
| --- | --- |
| O=[N+]([O-])[C@H]1N[C@@H]1[C@H]1CO1 | 0.000 |
| O=[N+]([O-])[C@H]1N[C@H]1[C@H]1CO1 | 0.127 |
| O=[N+]([O-])[C@H]1N[C@H]1[C@@H]1CO1 | 0.090 |
| O=[N+]([O-])[C@H]1N[C@@H]1[C@@H]1CO1 | 0.060 |

C11H15NO (±0.02 eV):

| isomer | enthalpy above the lowest of these (eV) |
| --- | --- |
| COc1cccc(NCC2CC2)c1 | 2.104 |
| CCCNc1cccc(C(C)=O)c1 | 0.627 |
| COCNc1cccc(C2CC2)c1 | 2.103 |
| CCCC(=O)Nc1cccc(C)c1 | 0.000 |
| CC(C)CNc1cccc(C=O)c1 | 0.798 |
| CC(C)CC(=O)Nc1ccccc1 | 0.036 |
| OCCNc1cccc(C2CC2)c1 | 1.789 |
| OCc1cccc(NCC2CC2)c1 | 1.848 |

C12H9FO2S (±0.03 eV):

| isomer | enthalpy above the lowest of these (eV) |
| --- | --- |
| COC(=O)c1ccc(-c2ccc(F)cc2)s1 | 0.328 |
| O=C(O)Cc1ccc(-c2ccc(F)cc2)s1 | 0.000 |

C11H8N2O4 (±0.012 eV):

| isomer | enthalpy above the lowest of these (eV) |
| --- | --- |
| N#Cc1ccc(CC(=O)O/N=C/C(=O)O)cc1 | 0.000 |
| N#Cc1ccc(CC(=O)O/N=C\C(=O)O)cc1 | 0.117 |

C14H13NO4 (±0.013 eV):

| isomer | enthalpy above the lowest of these (eV) |
| --- | --- |
| COC(=O)c1ccc(/C=C\C=O)cc1/N=C\[C@H]1CO1 | 0.230 |
| COC(=O)c1ccc(/C=C/C=O)cc1/N=C/[C@H]1CO1 | 0.000 |
| COC(=O)c1ccc(/C=C/C=O)cc1/N=C\[C@H]1CO1 | 0.051 |
| COC(=O)c1ccc(/C=C\C=O)cc1/N=C/[C@H]1CO1 | 0.173 |

C12H16O3 (±0.03 eV):

| isomer | enthalpy above the lowest of these (eV) |
| --- | --- |
| O[C@H]1CCCC[C@@]1(O)Oc1ccccc1 | 0.112 |
| OCC[C@]1(CO)C[C@@H]1Oc1ccccc1 | 1.784 |
| CCOc1cc(C(C)=O)cc(C)c1CO | 0.568 |
| COC(=O)c1cccc(OC)c1C(C)C | 0.600 |
| CC(=O)Oc1ccc(C(C)C)cc1CO | 0.000 |
| COC(=O)c1cc(CO)cc(C(C)C)c1 | 0.078 |
| CC(=O)OCOc1cccc(C(C)C)c1 | 0.163 |
| COC(=O)c1cccc(C(C)C)c1OC | 0.611 |
| COC(=O)c1cccc(OCC(C)C)c1 | 0.277 |

C3HClN6O (±0.009 eV):

| isomer | enthalpy above the lowest of these (eV) |
| --- | --- |
| N#CO/N=C(/Cl)c1nnn[nH]1 | 0.143 |
| N#CO/N=C(\Cl)c1nnn[nH]1 | 0.000 |